## Geometry and vibrations, calculated (isolated molecules, Å, at the energy minimum)

### CN(C)c1ccccc1NC1CCC1, C12H18N2

32
C12H18N2
H 3.2764 -1.5232 0.3608
H 0.9121 0.7560 -3.1208
N -0.0003 -0.3096 -0.8858
H 1.6311 -2.0091 -0.0792
C -2.3799 -0.4364 1.9587
H -1.9450 1.1955 -4.1403
C -0.0917 0.3731 -3.3123
C -1.8997 -0.3911 0.6521
H -2.3873 1.7628 -1.7312
H 2.2579 -2.3724 1.5432
C -0.5289 -0.3557 0.3991
H -0.6818 2.4329 -4.0400
C -1.3680 1.5742 -2.0601
H 3.6087 0.3386 1.8354
H -0.6902 2.2542 -1.5433
C -1.0772 1.5333 -3.5768
H -3.4467 -0.4591 2.1311
H -1.8682 -0.4484 4.0443
C -0.1270 -0.4022 2.7857
H 0.5597 -0.4011 3.6200
C 2.6083 0.1857 2.2373
H 0.9228 0.1063 -0.8728
H -2.5979 -0.3610 -0.1717
C -0.8202 0.1234 -1.9833
C -1.5000 -0.4306 3.0287
C 2.2568 -1.6372 0.7281
H -1.6334 -0.5894 -2.1314
H 2.6923 -0.4921 3.0976
H -0.0336 -0.4442 -4.0269
N 1.7617 -0.3386 1.1823
H 2.2186 1.1410 2.5820
C 0.3705 -0.3760 1.4894

Harmonic vibrations (cm^-1): 48, 57, 96, 100, 131, 167, 205, 233, 263, 303, 316, 337, 353, 390, 448, 505, 522, 542, 582, 603, 634, 697, 752, 758, 768, 787, 803, 859, 868, 911, 934, 937, 958, 969, 979, 997, 1066, 1070, 1075, 1116, 1123, 1132, 1176, 1180, 1190, 1197, 1204, 1228, 1238, 1253, 1264, 1270, 1290, 1301, 1328, 1342, 1356, 1378, 1442, 1463, 1480, 1482, 1491, 1492, 1496, 1507, 1512, 1518, 1529, 1551, 1636, 1649, 2966, 2975, 3048, 3054, 3062, 3074, 3079, 3080, 3121, 3124, 3132, 3138, 3138, 3183, 3194, 3204, 3211, 3519
Zero-point energy: 743 kJ/mol
Entropy at 298.15 K (vibrations below 60 cm^-1 counted as 60): 477.4 J/(mol K)
Rotational constants (GHz): 1.023, 0.478, 0.361

### Nc1cccn1[C@@H](O)c1cccc2csnc12, C12H11N3OS

28
C12H11N3OS
C -0.8691 0.7984 0.1269
C 0.1943 1.0897 1.0345
C -0.0896 1.3654 2.4100
H -1.4887 0.1869 -2.9409
C -0.5264 0.4566 -1.2985
N 1.4886 1.1322 0.6825
O -1.7136 0.4773 -2.0536
N 2.2174 0.0183 -2.1569
C 1.4143 -1.0660 -1.7686
H 0.2615 -4.0862 -1.1345
C -2.4289 1.0893 1.9826
S 2.3716 1.4967 2.0008
C -0.4819 -2.0414 -1.0589
H 2.4438 0.5953 -1.3539
H 2.5711 -2.9053 -1.9626
H -1.5001 -2.0714 -0.7153
H 0.2002 1.1726 -1.6838
C -2.1453 0.8125 0.6102
H 1.2374 1.8545 4.1293
H 3.0676 -0.3115 -2.5866
C 1.6416 -2.4188 -1.7219
C -1.4349 1.3565 2.8767
H -1.6533 1.5617 3.9149
N 0.1145 -0.8373 -1.3801
H -3.4589 1.0812 2.3095
C 1.0949 1.6179 3.0878
C 0.4320 -3.0339 -1.2804
H -2.9602 0.6088 -0.0688

Harmonic vibrations (cm^-1): 32, 50, 79, 127, 157, 176, 207, 222, 268, 292, 303, 333, 340, 389, 452, 466, 500, 520, 554, 565, 595, 630, 642, 671, 685, 697, 750, 755, 769, 794, 805, 839, 845, 861, 874, 884, 914, 920, 944, 989, 1008, 1033, 1063, 1080, 1123, 1149, 1167, 1184, 1209, 1229, 1266, 1283, 1318, 1322, 1359, 1365, 1416, 1444, 1458, 1462, 1494, 1535, 1545, 1590, 1603, 1655, 1663, 3078, 3188, 3204, 3216, 3243, 3245, 3255, 3276, 3483, 3617, 3833
Zero-point energy: 566 kJ/mol
Entropy at 298.15 K (vibrations below 60 cm^-1 counted as 60): 490.7 J/(mol K)
Rotational constants (GHz): 0.649, 0.383, 0.290

### c1ccc2c(c1)NC[C@@H]2NCn1cccn1, C12H14N4

30
C12H14N4
H 1.9439 3.1392 2.5065
C 1.5387 0.8690 -0.0006
H -0.2848 -2.7513 -1.9829
H 4.2676 2.9906 1.6692
C -3.9288 -1.4665 -0.3856
C 3.4943 2.3982 1.2002
H -0.4966 -0.4594 1.4265
C 3.8227 1.5592 0.1381
H -1.6991 0.4573 0.4964
C -3.2454 -2.3472 0.4720
H -3.6089 -2.8472 1.3532
H -0.7221 -1.1488 -2.6088
H 4.8449 1.5039 -0.2071
H -0.4074 1.7891 2.3041
C 0.2778 0.1945 -0.4785
H -3.0493 -0.4942 -2.2071
C -0.6436 0.3900 0.7488
C -0.5643 -1.7378 -1.7061
N -1.8616 -1.8020 -1.0356
H -0.1293 0.7574 -1.3270
C -2.9963 -1.1366 -1.3455
C 2.1877 2.4862 1.6796
N -1.9908 -2.5471 0.0740
C 2.8341 0.7869 -0.4747
N -0.1567 1.6457 1.3386
H -4.9464 -1.1280 -0.3205
H 0.7379 -1.7680 -0.1615
N 0.4951 -1.1636 -0.9363
H 3.0705 0.1231 -1.2951
C 1.2159 1.7072 1.0657

Harmonic vibrations (cm^-1): 28, 58, 69, 93, 127, 175, 210, 225, 282, 372, 410, 424, 467, 504, 529, 545, 586, 626, 635, 665, 694, 729, 744, 760, 764, 798, 809, 846, 869, 889, 899, 932, 952, 982, 988, 989, 995, 1026, 1041, 1063, 1070, 1108, 1117, 1138, 1168, 1185, 1201, 1217, 1225, 1256, 1277, 1286, 1307, 1313, 1336, 1351, 1368, 1387, 1420, 1439, 1443, 1478, 1489, 1502, 1510, 1520, 1527, 1553, 1646, 1663, 2994, 3006, 3073, 3118, 3134, 3178, 3187, 3195, 3207, 3251, 3258, 3280, 3533, 3585
Zero-point energy: 660 kJ/mol
Entropy at 298.15 K (vibrations below 60 cm^-1 counted as 60): 472.6 J/(mol K)
Rotational constants (GHz): 1.492, 0.292, 0.261